# Isomers (computed, gas phase, 298.15 K)

## C8H10F2O3 (±0.2 kcal/mol)

isomer	relative enthalpy (kcal/mol)
O[C@@H](CC(F)F)[C@@H](O)c1ccco1	0.0
O[C@H](CC(F)F)[C@@H](O)c1ccco1	1.0

## C14H18N4O3 (±0.3 kcal/mol)

isomer	relative enthalpy (kcal/mol)
Cc1coc(N(C)[C@@H]2CCC[C@@H]3c4nonc4O[C@H]3C2)n1	0.0
Cc1coc(N(C)[C@@H]2CCC[C@H]3c4nonc4O[C@@H]3C2)n1	0.7
Cc1coc(N(C)[C@@H]2CCC[C@@H]3c4nonc4O[C@@H]3C2)n1	1.2
Cc1coc(N(C)[C@@H]2CCC[C@H]3c4nonc4O[C@H]3C2)n1	0.9

## C14H21FN4O3 (±0.9 kcal/mol)

isomer	relative enthalpy (kcal/mol)
C[C@@H](c1c(NO)n[nH]c1F)[C@@]12CCC[C@]1(C(=O)O)CNCC2	32.5
CC(=O)N[C@@]1(N(C)c2cocn2)C[C@@H]2[C@@H](OCC[C@H]2F)[C@H]1N	0.0

## C14H15NS (±0.3 kcal/mol)

isomer	relative enthalpy (kcal/mol)
C=C[C@@H](S/C=C\C#CC)c1ccc(N)cc1	0.0
C=C[C@@H](S/C=C/C#CC)c1ccc(N)cc1	0.9

## C8H11BrS (±0.2 kcal/mol)

isomer	relative enthalpy (kcal/mol)
C=C[C@@H](Br)S/C=C/C(=C)C	0.0
C=C[C@@H](Br)S/C=C\C(=C)C	2.4

## C12H23NO5S2 (±0.3 kcal/mol)

isomer	relative enthalpy (kcal/mol)
CCO[C@@H]1CN[C@@]2(S(C)(=O)=O)[C@@H](OC)SCC[C@H]2[C@@H]1O	2.7
CCO[C@@H]1CN[C@]2(S(C)(=O)=O)[C@@H](OC)SCC[C@H]2[C@H]1O	1.9
CCO[C@@H]1CN[C@@]2(S(C)(=O)=O)[C@@H](OC)SCC[C@H]2[C@H]1O	0.0
CCO[C@@H]1CN[C@@]2(S(C)(=O)=O)[C@H](OC)SCC[C@@H]2[C@@H]1O	3.4

## C7H11NO (±0.4 kcal/mol)

isomer	relative enthalpy (kcal/mol)
NC(=O)[C@@H]1C[C@H]1C1CC1	9.9
C=C[C@@H]1C[C@@H]1NC(C)=O	10.4
C=C(C)[C@@H]1C[C@H]1C(N)=O	0.0
N#CC[C@@H]1C[C@H]1CCO	12.9

## C12H15NO3 (±0.3 kcal/mol)

isomer	relative enthalpy (kcal/mol)
COC/C(O)=C\C(=O)Cc1ccc(N)cc1	6.2
COC/C(O)=C/C(=O)Cc1ccc(N)cc1	0.0